**Computed torsional profiles (gas phase, the rest relaxed at each angle, atoms numbered as in the SMILES, hydrogens last, ±0.4 kJ/mol)**

O=[N+]([O-])c1ccc(N2C=CC=CC2)cc1:

O1-N2-C4-C5 angle (degrees): torsional energy (kJ/mol)
0: 0
60: 19
120: 18
180: 0
240: 18
300: 19

C1=C(c2ccco2)CC1:

C1-C2-C3-C4 angle (degrees): torsional energy (kJ/mol)
0: 4
60: 14
120: 17
180: 0
240: 17
300: 14

COC[C@@H](C)C#N:

C1-O2-C3-C4 angle (degrees): torsional energy (kJ/mol)
0: 39
60: 6
120: 9
180: 0
240: 9
300: 19

C[S@@](=O)c1ccnc(O)c1:

C1-S2-C4-C5 angle (degrees): torsional energy (kJ/mol)
0: 19
60: 1
120: 9
180: 17
240: 1
300: 9

COC=S:

C1-O2-C3-S4 angle (degrees): torsional energy (kJ/mol)
0: 0
60: 42
120: 46
180: 23
240: 46
300: 42